Enthalpies of isomers, calculated (isolated molecules, 298.15 K)

**C7H13BO2 (±0.2 kcal/mol)**

isomer                           ΔH relative to the lowest isomer listed (kcal/mol)
OB(O)[C@@H]1CC[C@H]2CC[C@@H]21   21.5
OB(O)[C@@H]1CC[C@@H]2CC[C@H]21   20.6
OB(O)[C@@H]1CC[C@H]2CC[C@H]21    2.9
OB(O)[C@@H]1CC[C@@H]2CC[C@@H]21  0.0

**C4H6ClNS2 (±0.4 kcal/mol)**

isomer      ΔH relative to the lowest isomer listed (kcal/mol)
N#CCCSSCCl  0.0
N#CCSSCCCl  0.7

**C8H8N2O2 (±0.2 kcal/mol)**

isomer                ΔH relative to the lowest isomer listed (kcal/mol)
CC#CCC(=O)O/N=C\CC#N  0.0
CC#CCC(=O)O/N=C/CC#N  0.0

**C11H15NO2 (±0.6 kcal/mol)**

isomer                            ΔH relative to the lowest isomer listed (kcal/mol)
C=C[C@@H](O)[C@H](O)Cc1ccc(N)cc1  21.6
CC(C)c1c(CO)cccc1C(N)=O           0.0
CC[C@@H](O)C(=O)Cc1ccc(N)cc1      5.8

**C12H19N7O3 (±0.3 kcal/mol)**

isomer                                                          ΔH relative to the lowest isomer listed (kcal/mol)
O=C(CCn1cnnn1)N[C@@H]1CC[C@H]2C[C@@H]([N+](=O)[O-])[C@H]2NC1    2.4
O=C(CCn1cnnn1)N[C@@H]1CC[C@H]2C[C@@H]([N+](=O)[O-])[C@@H]2NC1   0.0
O=C(CCn1cnnn1)N[C@@H]1CC[C@@H]2C[C@H]([N+](=O)[O-])[C@@H]2NC1   5.1
O=C(CCn1cnnn1)N[C@@H]1CC[C@@H]2C[C@@H]([N+](=O)[O-])[C@@H]2NC1  5.5

**C5H8ClNO2 (±0.19 kcal/mol)**

isomer                     ΔH relative to the lowest isomer listed (kcal/mol)
N#CC[C@@H](O)[C@@H](O)CCl  0.3
N#CC[C@@H](O)[C@H](O)CCl   0.0

**C8H19NO (±0.5 kcal/mol)**

isomer                  ΔH relative to the lowest isomer listed (kcal/mol)
CC(C)C[C@@H](CO)N(C)C   19.8
CC(C)(C)C[C@@H](N)CCO   6.7
CC(C)C[C@@](N)(O)C(C)C  0.0
CC[C@@](N)(O)CC(C)(C)C  0.6
CC(C)(C)[C@@H](N)CCCO   5.9

**C12H13N5O4S (±0.9 kcal/mol)**

isomer                                                 ΔH relative to the lowest isomer listed (kcal/mol)
Cc1cc(S(=O)(=O)c2nc(O)cc(C(N)=O)c2CN)ncn1              0.0
CS(=O)(=O)c1nccc2c1C[C@@H](C(=O)Nc1nnno1)CC2           44.0
COC(=O)c1cc(/N=C/N(c2ncns2)[C@@H](C)C(N)=O)co1         6.7
COc1nc(C#Cc2c[nH]c(S(=O)(=O)[C@@H](C)C(N)=O)c2)n[nH]1  48.1
COc1c(S(C)(=O)=O)nnn1C(=O)C/N=C/c1ccccn1               68.2